Effects of one substituent, calculated (isolated molecules, 298.15 K, machine-learned potential, ±0.6 kcal/mol)

**Deprotonation enthalpy**

{"substituent": "4-fluorophenyl", "molecule": "OC([SiH3])Cc1ccc(F)cc1", "product": "[O-]C([SiH3])Cc1ccc(F)cc1", "deprotonation_enthalpy_kcal_per_mol": 360.1}
{"substituent": "isopropyl", "molecule": "CC(C)CC(O)[SiH3]", "product": "CC(C)CC([O-])[SiH3]", "deprotonation_enthalpy_kcal_per_mol": 364.5}
{"substituent": "acetyl", "molecule": "CC(=O)CC(O)[SiH3]", "product": "CC(=O)CC([O-])[SiH3]", "deprotonation_enthalpy_kcal_per_mol": 358.6}
{"substituent": "bromo", "molecule": "OC([SiH3])CBr", "product": "[O-]C([SiH3])CBr", "deprotonation_enthalpy_kcal_per_mol": 358.0}
{"substituent": "ethynyl", "molecule": "C#CCC(O)[SiH3]", "product": "C#CCC([O-])[SiH3]", "deprotonation_enthalpy_kcal_per_mol": 362.6}
{"substituent": "chloro", "molecule": "OC([SiH3])CCl", "product": "[O-]C([SiH3])CCl", "deprotonation_enthalpy_kcal_per_mol": 359.4}
{"substituent": "H", "molecule": "CC(O)[SiH3]", "product": "CC([O-])[SiH3]", "deprotonation_enthalpy_kcal_per_mol": 367.4}

**Hydrogenation of the C=O bond with [H][H]**

{"substituent": "hydroxymethyl", "molecule": "O=C(O)CC(=O)CCO", "product": "O=C(O)CC(O)CCO", "reaction_enthalpy_kcal_per_mol": -17.1}
{"substituent": "cyclopropyl", "molecule": "O=C(O)CC(=O)CC1CC1", "product": "O=C(O)CC(O)CC1CC1", "reaction_enthalpy_kcal_per_mol": -18.0}
{"substituent": "tert-butyl", "molecule": "CC(C)(C)CC(=O)CC(=O)O", "product": "CC(C)(C)CC(O)CC(=O)O", "reaction_enthalpy_kcal_per_mol": -16.9}
{"substituent": "dimethylamino", "molecule": "CN(C)CC(=O)CC(=O)O", "product": "CN(C)CC(O)CC(=O)O", "reaction_enthalpy_kcal_per_mol": -17.7}
{"substituent": "isopropyl", "molecule": "CC(C)CC(=O)CC(=O)O", "product": "CC(C)CC(O)CC(=O)O", "reaction_enthalpy_kcal_per_mol": -15.3}
{"substituent": "H", "molecule": "CC(=O)CC(=O)O", "product": "CC(O)CC(=O)O", "reaction_enthalpy_kcal_per_mol": -18.0}
{"substituent": "4-(trifluoromethyl)phenyl", "molecule": "O=C(O)CC(=O)Cc1ccc(C(F)(F)F)cc1", "product": "O=C(O)CC(O)Cc1ccc(C(F)(F)F)cc1", "reaction_enthalpy_kcal_per_mol": -18.6}
{"substituent": "carbamoyl", "molecule": "NC(=O)CC(=O)CC(=O)O", "product": "NC(=O)CC(O)CC(=O)O", "reaction_enthalpy_kcal_per_mol": -19.9}
{"substituent": "dihydroxyboryl", "molecule": "O=C(O)CC(=O)CB(O)O", "product": "O=C(O)CC(O)CB(O)O", "reaction_enthalpy_kcal_per_mol": -13.8}
{"substituent": "acetoxy", "molecule": "CC(=O)OCC(=O)CC(=O)O", "product": "CC(=O)OCC(O)CC(=O)O", "reaction_enthalpy_kcal_per_mol": -18.5}
{"substituent": "2-hydroxyethyl", "molecule": "O=C(O)CC(=O)CCCO", "product": "O=C(O)CC(O)CCCO", "reaction_enthalpy_kcal_per_mol": -15.8}
{"substituent": "ethyl", "molecule": "CCCC(=O)CC(=O)O", "product": "CCCC(O)CC(=O)O", "reaction_enthalpy_kcal_per_mol": -17.6}

**Hydrolysis of the C(=O)-N bond with O**

{"substituent": "hydroxymethyl", "molecule": "CN(CC(=O)O)C(=O)CCO", "product": "CNCC(=O)O + O=C(O)CCO", "reaction_enthalpy_kcal_per_mol": 6.4}
{"substituent": "benzyl", "molecule": "CN(CC(=O)O)C(=O)CCc1ccccc1", "product": "CNCC(=O)O + O=C(O)CCc1ccccc1", "reaction_enthalpy_kcal_per_mol": 7.9}
{"substituent": "methylthio", "molecule": "CSCC(=O)N(C)CC(=O)O", "product": "CNCC(=O)O + CSCC(=O)O", "reaction_enthalpy_kcal_per_mol": 7.3}
{"substituent": "ethyl", "molecule": "CCCC(=O)N(C)CC(=O)O", "product": "CCCC(=O)O + CNCC(=O)O", "reaction_enthalpy_kcal_per_mol": 5.1}
{"substituent": "vinyl", "molecule": "C=CCC(=O)N(C)CC(=O)O", "product": "C=CCC(=O)O + CNCC(=O)O", "reaction_enthalpy_kcal_per_mol": 5.8}
{"substituent": "cyclopropyl", "molecule": "CN(CC(=O)O)C(=O)CC1CC1", "product": "CNCC(=O)O + O=C(O)CC1CC1", "reaction_enthalpy_kcal_per_mol": 5.1}
{"substituent": "methyl", "molecule": "CCC(=O)N(C)CC(=O)O", "product": "CCC(=O)O + CNCC(=O)O", "reaction_enthalpy_kcal_per_mol": 5.0}
{"substituent": "methoxycarbonyl", "molecule": "COC(=O)CC(=O)N(C)CC(=O)O", "product": "CNCC(=O)O + COC(=O)CC(=O)O", "reaction_enthalpy_kcal_per_mol": 6.3}
{"substituent": "formyl", "molecule": "CN(CC(=O)O)C(=O)CC=O", "product": "CNCC(=O)O + O=CCC(=O)O", "reaction_enthalpy_kcal_per_mol": 6.7}
{"substituent": "tert-butyl", "molecule": "CN(CC(=O)O)C(=O)CC(C)(C)C", "product": "CC(C)(C)CC(=O)O + CNCC(=O)O", "reaction_enthalpy_kcal_per_mol": 5.1}
{"substituent": "acetyl", "molecule": "CC(=O)CC(=O)N(C)CC(=O)O", "product": "CC(=O)CC(=O)O + CNCC(=O)O", "reaction_enthalpy_kcal_per_mol": 7.9}
{"substituent": "amino", "molecule": "CN(CC(=O)O)C(=O)CN", "product": "CNCC(=O)O + NCC(=O)O", "reaction_enthalpy_kcal_per_mol": 5.5}